Calculated electron affinities of radicals (gas phase, 298.15 K, machine-learned potential, ±0.5 kcal/mol):

radical	anion	electron affinity (kcal/mol)
[NH]NC1CCC1Cl	[NH-]NC1CCC1Cl	10.0
N[N]C1CCC1Cl	N[N-]C1CCC1Cl	11.7
CC(=O)CC(C)C[NH]	CC(=O)CC(C)C[NH-]	25.4
CC(=O)[CH]C(C)CN	CC(=O)[CH-]C(C)CN	45.7
[CH2]C(=O)CC(C)CN	[CH2-]C(=O)CC(C)CN	47.2
CC(=O)NCOC(=O)C([NH])C=O	CC(=O)NCOC(=O)C([NH-])C=O	47.3
CC(=O)NCOC(=O)[C](N)C=O	CC(=O)NCOC(=O)[C-](N)C=O	50.7
[CH2]C(=O)NCOC(=O)C(N)C=O	[CH2-]C(=O)NCOC(=O)C(N)C=O	51.3
C#C[CH]C(=O)SC	C#C[CH-]C(=O)SC	52.8
CCC1=CC(Cl)=N[N]1	CCc1cc(Cl)n[n-]1	71.0
[C]#CCC(=O)SC	[C-]#CCC(=O)SC	75.8
CC(=O)[N]COC(=O)C(N)C=O	CC(=O)[N-]COC(=O)C(N)C=O	80.1